# Computed conformers (gas phase, atoms numbered as in the SMILES, hydrogens last, machine-learned potential, ±0.4 kJ/mol)

## C=C[C@H](Cc1ccc(Cl)cc1)OC(C)=O

conformer	shape	relative energy (kJ/mol)
1	C1-C2-C3-C4 -107°; C2-C3-C4-C5 74°; C3-C4-C5-C6 -99°; C2-C3-O12-C13 -157°; C3-O12-C13-C14 180°	0.00
2	C1-C2-C3-C4 121°; C2-C3-C4-C5 67°; C3-C4-C5-C6 -105°; C2-C3-O12-C13 -155°; C3-O12-C13-C14 -180°	0.29
3	C1-C2-C3-C4 -126°; C2-C3-C4-C5 180°; C3-C4-C5-C6 -80°; C2-C3-O12-C13 -89°; C3-O12-C13-C14 -180°	1.20
4	C1-C2-C3-C4 116°; C2-C3-C4-C5 -72°; C3-C4-C5-C6 -94°; C2-C3-O12-C13 -162°; C3-O12-C13-C14 -178°	2.38
5	C1-C2-C3-C4 -111°; C2-C3-C4-C5 -58°; C3-C4-C5-C6 -87°; C2-C3-O12-C13 -157°; C3-O12-C13-C14 -180°	2.64

## C=CC[C@H](C#CC)OC(C)=O

conformer	shape	relative energy (kJ/mol)
1	C1-C2-C3-C4 -117°; C2-C3-C4-C5 -180°; C3-C4-O8-C9 -101°; C4-O8-C9-C10 176°	0.00
2	C1-C2-C3-C4 -115°; C2-C3-C4-C5 -62°; C3-C4-O8-C9 -84°; C4-O8-C9-C10 -179°	0.43
3	C1-C2-C3-C4 122°; C2-C3-C4-C5 63°; C3-C4-O8-C9 -79°; C4-O8-C9-C10 179°	0.55
4	C1-C2-C3-C4 117°; C2-C3-C4-C5 -68°; C3-C4-O8-C9 -85°; C4-O8-C9-C10 -180°	1.59
5	C1-C2-C3-C4 -122°; C2-C3-C4-C5 60°; C3-C4-O8-C9 -157°; C4-O8-C9-C10 -177°	3.06